Calculated conformers (gas phase, atoms numbered as in the SMILES, hydrogens last, from a machine-learned potential, ±0.1 kcal/mol)

Cc1ccc(CC(=O)C(=O)CBr)cc1

conformer: shape | relative energy (kcal/mol)
1: C4-C5-C6-C7 97°; C5-C6-C7-O8 109°; C6-C7-C9-O10 -33°; C7-C9-C11-Br12 -74° | 0.00
2: C4-C5-C6-C7 96°; C5-C6-C7-O8 109°; C6-C7-C9-O10 -33°; C7-C9-C11-Br12 -73° | 0.02
3: C4-C5-C6-C7 -98°; C5-C6-C7-O8 -89°; C6-C7-C9-O10 -3°; C7-C9-C11-Br12 -79° | 1.22
4: C4-C5-C6-C7 -98°; C5-C6-C7-O8 -102°; C6-C7-C9-O10 19°; C7-C9-C11-Br12 -179° | 1.37
5: C4-C5-C6-C7 79°; C5-C6-C7-O8 -101°; C6-C7-C9-O10 20°; C7-C9-C11-Br12 -179° | 1.38

O/N=C(\Br)CS

1: H7-O1-N2-C3 -179°; N2-C3-C5-S6 -110°; C3-C5-S6-H10 -66° | 0.00
2: H7-O1-N2-C3 179°; N2-C3-C5-S6 -109°; C3-C5-S6-H10 66° | 0.18
3: H7-O1-N2-C3 0°; N2-C3-C5-S6 -111°; C3-C5-S6-H10 -71° | 1.60
4: H7-O1-N2-C3 -180°; N2-C3-C5-S6 -110°; C3-C5-S6-H10 -169° | 2.01

O=C(O)[C@](Cl)(OCCO)S(=O)(=O)c1nc(Cl)ns1

1: O1-C2-O3-H19 4°; O1-C2-C4-Cl5 140°; C2-C4-O6-C7 71°; C4-O6-C7-C8 -147°; O6-C7-C8-O9 73°; hydrogen bond O9-H···O1 2.07 Å | 0.00
2: O1-C2-O3-H19 4°; O1-C2-C4-Cl5 130°; C2-C4-O6-C7 65°; C4-O6-C7-C8 158°; O6-C7-C8-O9 -64° | 0.19
3: O1-C2-O3-H19 1°; O1-C2-C4-Cl5 -112°; C2-C4-O6-C7 -37°; C4-O6-C7-C8 -159°; O6-C7-C8-O9 72°; hydrogen bond O9-H···N14 2.05 Å | 0.77
4: O1-C2-O3-H19 -6°; O1-C2-C4-Cl5 -17°; C2-C4-O6-C7 60°; C4-O6-C7-C8 167°; O6-C7-C8-O9 -66° | 2.02
5: O1-C2-O3-H19 4°; O1-C2-C4-Cl5 125°; C2-C4-O6-C7 160°; C4-O6-C7-C8 172°; O6-C7-C8-O9 -72° | 2.10